Reaction enthalpies from bond strengths, computed (gas phase, 298.15 K, bond dissociation enthalpies in kJ/mol, from a machine-learned potential, ±3 kJ/mol)

O=C(O)N(Oc1ccccc1)OC(F)(F)F + N → NOC(F)(F)F + O=C(O)NOc1ccccc1; broken O-N in O=C(O)N(Oc1ccccc1)OC(F)(F)F 204.7, N-H in N 448.6; formed O-N in NOC(F)(F)F 278.8, N-H in O=C(O)NOc1ccccc1 366.1; ΔH 653.3 - 644.9 = 8.4 kJ/mol

O=C(O)N(Oc1ccccc1)[N+](=O)[O-] + N → NOc1ccccc1 + O=C(O)N[N+](=O)[O-]; broken O-N in O=C(O)N(Oc1ccccc1)[N+](=O)[O-] 148.0, N-H in N 448.6; formed O-N in NOc1ccccc1 149.4, N-H in O=C(O)N[N+](=O)[O-] 458.1; ΔH 596.6 - 607.5 = -10.9 kJ/mol

O=C(O)N(S)C1CCC1 + O → OC1CCC1 + O=C(O)NS; broken C-N in O=C(O)N(S)C1CCC1 313.1, O-H in O 496.4; formed C-O in OC1CCC1 408.9, N-H in O=C(O)NS 367.3; ΔH 809.5 - 776.2 = 33.3 kJ/mol

O=C(O)N(c1ccc(Cl)cc1)[N+](=O)[O-] + C → COC(=O)N(c1ccc(Cl)cc1)[N+](=O)[O-] + [H][H]; broken O-H in O=C(O)N(c1ccc(Cl)cc1)[N+](=O)[O-] 463.8, C-H in C 438.0; formed O-C in COC(=O)N(c1ccc(Cl)cc1)[N+](=O)[O-] 358.6, H-H in [H][H] 435.4; ΔH 901.8 - 794.0 = 107.8 kJ/mol

O=C(O)N(c1ccc(F)cc1)C(F)(F)F + Cl → O=C(O)N(c1ccc(Cl)cc1)C(F)(F)F + F; broken C-F in O=C(O)N(c1ccc(F)cc1)C(F)(F)F 529.3, Cl-H in Cl 431.1; formed C-Cl in O=C(O)N(c1ccc(Cl)cc1)C(F)(F)F 404.7, F-H in F 570.3; ΔH 960.4 - 975.0 = -14.6 kJ/mol

O=C(O)N(c1ccc(F)cc1)C1CC1 + F → Fc1ccc(F)cc1 + O=C(O)NC1CC1; broken C-N in O=C(O)N(c1ccc(F)cc1)C1CC1 408.7, F-H in F 570.3; formed C-F in Fc1ccc(F)cc1 528.4, N-H in O=C(O)NC1CC1 424.5; ΔH 979.0 - 952.9 = 26.1 kJ/mol